Reaction energies, computed (isolated molecules, 298.15 K, from a machine-learned potential, ±0.9 kcal/mol)

reaction: type; ΔH (kcal/mol); ΔG (kcal/mol)
- CS(=O)(=O)CC(=O)C(=O)COC(F)(F)F + methane (C) ⇌ CCOC(F)(F)F + CS(=O)(=O)CC(=O)C=O: exchange of groups with methane; 4.2; 0.6
- CS(=O)(=O)CC(=O)C(=O)COC(F)(F)F + water (O) ⇌ CS(=O)(=O)CC(=O)C(O)(O)COC(F)(F)F: hydration of the carbonyl group; -13.0; -1.0
- CS(=O)(=O)CC(=O)C(=O)COC(F)(F)F + methylamine (CN) ⇌ CN=C(COC(F)(F)F)C(=O)CS(C)(=O)=O + water (O): imine formation with methylamine; -7.2; -5.9
- CS(=O)(=O)CC(=O)C(=O)COC(F)(F)F + methanol (CO) ⇌ COC(O)(COC(F)(F)F)C(=O)CS(C)(=O)=O: addition of methanol to the carbonyl group; -16.7; -2.6